A relaxed molecule, calculated positions (Å). Atoms in no particular order

20
C7H9F3O
C 0.08 -1.82 1.17
C -1.39 -3.27 0.11
H 1.39 -0.24 1.93
H -2.07 -3.32 -0.73
H 1.43 3.75 -0.34
F -0.86 3.98 -1.59
F 0.74 3.25 -2.83
C 0.87 2.84 -0.53
H -0.62 -4.04 0.01
C 1.02 1.79 0.28
F -0.71 1.88 -2.02
O -0.82 -1.98 0.11
H -0.33 0.25 -0.55
C 0.38 0.48 0.23
H -0.43 -1.98 2.13
H 1.71 1.92 1.10
H 0.88 -2.57 1.11
C 0.68 -0.45 1.14
H -1.95 -3.45 1.04
C 0.00 2.97 -1.74

Bonds of each atom but hydrogen, with their lengths:
C1: O12 1.40, H15 1.10, H17 1.10, C18 1.50
C2: H4 1.08, H9 1.09, O12 1.41, H19 1.10
F6: C20 1.33
F7: C20 1.35
C8: H5 1.09, C10 1.33, C20 1.50
C10: C8 1.33, C14 1.46, H16 1.08
F11: C20 1.33
O12: C1 1.40, C2 1.41
C14: C10 1.46, H13 1.08, C18 1.34
C18: C1 1.50, H3 1.08, C14 1.34
C20: F6 1.33, F7 1.35, C8 1.50, F11 1.33

Double bonds: C8=C10, C14=C18

SMILES: COC/C=C/C=C\C(F)(F)F

Atoms in the order of the SMILES: C2, O12, C1, C18, C14, C10, C8, C20, F11, F7, F6